# Bonds broken and formed (computed, gas phase, 298.15 K, bond dissociation enthalpies in kJ/mol, ±2 kJ/mol)

CN(C)c1ccoc1 + hydrogen chloride, Cl -> Clc1ccoc1 + dimethylamine, CNC
Broken: C-N in CN(C)c1ccoc1 419.0, Cl-H in hydrogen chloride, Cl 431.1
Formed: C-Cl in Clc1ccoc1 421.1, N-H in dimethylamine, CNC 392.6
ΔH = 850.1 - 813.7 = 36.4 kJ/mol

CN(C)c1cnsc1 + hydrogen fluoride, F -> Fc1cnsc1 + dimethylamine, CNC
Broken: C-N in CN(C)c1cnsc1 406.9, F-H in hydrogen fluoride, F 570.3
Formed: C-F in Fc1cnsc1 521.0, N-H in dimethylamine, CNC 392.6
ΔH = 977.2 - 913.6 = 63.6 kJ/mol